# Calculated tautomers (gas phase, 298.15 K, ±2 kJ/mol)

| tautomer A | tautomer B | ΔH (A to B) (kJ/mol) | ΔG (A to B) (kJ/mol) | B at equilibrium (%) |
| --- | --- | --- | --- | --- |
| COC(O)=C[SiH3] | COC(=O)C[SiH3] | -92.0 | -92.5 | >99 |
| COC(O)=Cc1ccc(C#N)cc1 | COC(=O)Cc1ccc(C#N)cc1 | -84.3 | -86.2 | >99 |
| COC(O)=Cc1ccc(Cl)cc1 | COC(=O)Cc1ccc(Cl)cc1 | -88.9 | -90.5 | >99 |
| COC(O)=Cc1cccs1 | COC(=O)Cc1cccs1 | -85.5 | -87.1 | >99 |